# Proton affinities of N#Cc1cc(C2CC2)ccn1, computed (gas phase, 298.15 K, from a machine-learned potential, ±2 kJ/mol)

ion formed	atom	proton affinity (kJ/mol)
N#Cc1cc(C2CC2)cc[nH+]1	N	905.6
[NH+]#Cc1cc(C2CC2)ccn1	N	814.6